Calculated positions (Å), relaxed molecules. Atoms in no particular order

atom x y z
H1 -1.932 0.170 0.525
H2 0.478 1.567 -1.497
H3 -1.064 -3.687 -0.887
H4 1.870 2.623 1.017
C5 0.567 0.936 1.231
H6 0.727 -1.924 -0.173
N7 -0.829 -2.916 -0.274
O8 1.128 -1.082 0.123
H9 -2.701 -1.887 -0.460
H10 1.520 2.988 -1.424
H11 -1.031 -3.210 0.672
H12 -0.031 2.982 -0.582
H13 -0.303 1.516 1.543
C14 -1.630 -1.724 -0.606
H15 -1.483 -1.537 -1.673
H16 1.091 0.609 2.131
C17 0.831 2.369 -0.850
H18 2.373 1.212 0.106
C19 -1.184 -0.537 0.197
C20 0.100 -0.275 0.491
C21 1.506 1.806 0.392

Bonds of each atom but hydrogen, with their lengths:
C5: H13 1.091, H16 1.092, C20 1.494, C21 1.531
N7: H3 1.013, H11 1.011, C14 1.474
O8: H6 0.978, C20 1.358
C14: N7 1.474, H9 1.093, H15 1.093, C19 1.501
C17: H2 1.089, H10 1.090, H12 1.091, C21 1.522
C19: H1 1.080, C14 1.501, C20 1.343
C20: C5 1.494, O8 1.358, C19 1.343
C21: H4 1.091, C5 1.531, C17 1.522, H18 1.089

Double bond: C19=C20

SMILES: CCC/C(O)=C/CN

Atoms in the order of the SMILES: C17, C21, C5, C20, O8, C19, C14, N7

atom x y z
O1 -2.192 1.717 -2.196
N2 -0.656 -0.599 -0.033
H3 -0.535 -2.628 0.332
N4 -1.460 0.809 -1.851
C5 2.225 0.761 1.446
O6 -2.429 -2.029 -0.089
H7 1.220 -1.428 0.067
F8 2.378 1.219 2.671
C9 0.749 -0.449 0.087
F10 3.214 -0.097 1.180
C11 -1.458 0.518 -0.357
O12 1.016 0.182 1.355
C13 -1.252 -1.837 0.075
H14 1.143 0.171 -0.716
F15 2.360 1.781 0.591
O16 -0.735 0.148 -2.572
H17 -2.495 0.330 -0.099
H18 -1.097 1.430 0.109

Bonds of each atom but hydrogen, with their lengths:
O1: N4 1.216
N2: C9 1.418, C11 1.413, C13 1.378
N4: O1 1.216, C11 1.522, O16 1.218
C5: F8 1.317, F10 1.336, O12 1.344, F15 1.338
O6: C13 1.204
F8: C5 1.317
C9: N2 1.418, H7 1.087, O12 1.441, H14 1.088
F10: C5 1.336
C11: N2 1.413, N4 1.522, H17 1.085, H18 1.086
O12: C5 1.344, C9 1.441
C13: N2 1.378, H3 1.098, O6 1.204
F15: C5 1.338
O16: N4 1.218

Double bonds: N4=O16, O6=C13

SMILES: O=CN(COC(F)(F)F)C[N+](=O)[O-]

Atoms in the order of the SMILES: O6, C13, N2, C9, O12, C5, F15, F10, F8, C11, N4, O16, O1